Calculated enthalpies of isomers of C7H9ClO (gas phase, 298.15 K, from a machine-learned potential, ±0.8 kJ/mol)

isomer: ΔH relative to the lowest isomer listed (kJ/mol)
C#CC[C@H](Cl)C[C@@H]1CO1: 0.0
C#CC[C@H](Cl)C[C@H]1CO1: 1.7